Geometry and vibrations, computed (gas phase, Å, at the energy minimum):

C[C@@H](CC(F)F)c1cccnn1, C8H10F2N2:

22
C[C@@H](CC(F)F)c1cccnn1
C -0.31 -0.12 2.90
H -0.13 0.43 -2.85
H 1.50 2.05 -1.85
H -0.64 1.52 -0.70
C -0.39 0.60 1.73
H -1.49 -1.58 -0.99
N 0.73 -1.17 0.58
C 0.31 -1.37 2.83
H 0.67 -0.90 -2.01
F -1.66 -1.57 -2.97
H 2.30 0.74 -0.97
F -2.45 0.02 -1.69
C 0.15 0.77 -0.74
C 1.50 1.48 -0.92
C 0.15 0.03 0.58
H 0.41 -2.00 3.70
H -0.86 1.57 1.69
H 1.70 2.16 -0.10
C -1.43 -0.88 -1.83
C -0.12 -0.15 -1.93
H -0.72 0.25 3.83
N 0.81 -1.88 1.71

Harmonic vibrations (cm^-1): 14, 44, 74, 132, 162, 215, 254, 271, 315, 368, 372, 485, 512, 568, 580, 604, 639, 771, 785, 829, 873, 951, 960, 995, 1012, 1027, 1057, 1069, 1093, 1116, 1132, 1147, 1160, 1178, 1210, 1246, 1271, 1310, 1366, 1385, 1406, 1410, 1438, 1444, 1471, 1480, 1503, 1512, 1601, 1628, 3037, 3058, 3065, 3111, 3118, 3122, 3130, 3189, 3197, 3214
Zero-point energy: 109.6 kcal/mol
Entropy at 298.15 K (vibrations below 60 cm^-1 counted as 60): 437.9 J/(mol K)
Rotational constants (GHz): 1.463, 0.591, 0.535

C[C@@H](C[C@H](F)Oc1cc(C(F)(F)F)cnn1)[C@H]1CCNC1, C13H17F4N3O:

38
C[C@@H](C[C@H](F)Oc1cc(C(F)(F)F)cnn1)[C@H]1CCNC1
H 0.43 -1.53 -2.35
C 1.72 1.68 -1.94
F -1.87 -1.76 4.27
C 1.81 -1.16 -0.80
H -1.12 2.97 -0.99
C 0.03 -1.39 2.35
C 0.65 0.63 -2.24
H -3.44 2.63 -1.37
H -3.10 1.81 -2.90
H 0.36 0.75 -3.30
H -3.76 0.12 -1.39
F -0.33 -2.45 5.60
C 1.20 -0.79 -2.13
H 2.63 1.49 -2.50
C 0.36 -1.31 3.68
F 2.43 -2.38 -0.91
C -1.31 2.23 -1.76
F -0.78 -0.35 5.49
C -0.61 0.89 -1.42
H -1.79 -0.41 -2.68
N -2.90 0.60 -1.16
H 2.01 -0.98 5.05
O 0.78 -1.29 0.15
C -0.67 -1.47 4.76
H 2.56 -0.46 -0.44
C 1.70 -1.06 4.02
N 2.34 -0.98 1.81
C -1.73 -0.14 -1.62
H -0.97 -1.57 2.00
H 1.37 2.68 -2.19
C -2.81 1.89 -1.85
H -1.58 -1.04 -1.03
H -0.35 0.89 -0.36
N 2.65 -0.89 3.12
H 2.00 -0.92 -2.86
H -0.95 2.63 -2.70
C 1.10 -1.22 1.46
H 1.97 1.68 -0.87

Harmonic vibrations (cm^-1): 11, 15, 19, 34, 63, 74, 96, 111, 130, 148, 180, 200, 224, 235, 259, 276, 305, 312, 340, 362, 375, 432, 442, 458, 470, 539, 562, 579, 593, 616, 648, 664, 681, 687, 757, 772, 783, 854, 873, 887, 912, 922, 935, 947, 952, 974, 997, 1012, 1015, 1029, 1044, 1064, 1097, 1101, 1123, 1138, 1144, 1146, 1165, 1191, 1197, 1219, 1226, 1233, 1240, 1257, 1277, 1282, 1294, 1308, 1318, 1334, 1345, 1364, 1380, 1392, 1404, 1412, 1419, 1430, 1436, 1444, 1472, 1487, 1500, 1506, 1515, 1517, 1534, 1600, 1668, 2922, 2969, 3006, 3032, 3054, 3056, 3062, 3091, 3099, 3103, 3107, 3114, 3118, 3142, 3205, 3227, 3540
Zero-point energy: 189.9 kcal/mol
Entropy at 298.15 K (vibrations below 60 cm^-1 counted as 60): 604.9 J/(mol K)
Rotational constants (GHz): 0.420, 0.171, 0.138

C[C@@H](C[C@H](F)c1cc(C(F)F)ncn1)c1ccc(/C=N/O)cc1, C16H16F3N3O:

39
C[C@@H](C[C@H](F)c1cc(C(F)F)ncn1)c1ccc(/C=N/O)cc1
H -0.21 1.89 -1.92
H 2.88 2.34 1.57
H 2.27 -1.86 0.12
N -1.04 0.50 -3.92
C -2.55 1.32 0.89
C -2.78 -1.58 -1.25
H -0.07 -1.31 -3.96
C 1.14 0.59 2.82
N -2.92 0.52 -0.11
C -0.24 -0.37 -3.43
C -0.04 -0.38 2.86
N -1.65 1.06 1.83
C 2.20 0.29 1.76
C -1.40 -1.08 0.82
C 1.15 -1.19 -1.58
H 4.09 1.14 1.11
H 2.65 -0.67 2.01
O -1.58 0.05 -5.13
C 0.34 1.08 -1.47
H 0.84 2.17 0.29
C -1.07 -0.14 1.78
F -3.95 -2.17 -0.91
C 1.63 0.16 0.37
C -2.34 -0.68 -0.12
H -2.92 -1.02 -2.17
C 3.29 1.36 1.82
H -0.54 -0.30 3.82
H 1.62 0.58 3.80
H 0.72 1.59 2.68
C 1.74 -1.03 -0.33
H 1.23 -2.13 -2.10
C 0.94 1.22 -0.23
H 3.72 1.42 2.82
H -3.03 2.29 0.93
H -0.93 -2.05 0.79
C 0.43 -0.14 -2.16
F -1.88 -2.57 -1.46
F 0.43 -1.69 2.76
H -2.14 0.78 -5.39

Harmonic vibrations (cm^-1): 28, 32, 44, 49, 72, 75, 106, 115, 127, 133, 148, 162, 195, 216, 235, 249, 251, 282, 305, 332, 356, 396, 405, 417, 424, 429, 449, 488, 499, 553, 568, 574, 589, 605, 646, 683, 738, 749, 759, 808, 814, 847, 856, 879, 885, 914, 928, 956, 976, 977, 989, 991, 992, 996, 1009, 1037, 1047, 1094, 1107, 1119, 1123, 1131, 1145, 1184, 1199, 1222, 1235, 1241, 1244, 1261, 1290, 1307, 1321, 1328, 1340, 1342, 1374, 1382, 1389, 1394, 1401, 1415, 1436, 1444, 1457, 1484, 1503, 1505, 1506, 1555, 1601, 1612, 1643, 1660, 1678, 3034, 3046, 3057, 3067, 3096, 3110, 3120, 3122, 3126, 3172, 3173, 3188, 3192, 3204, 3245, 3840
Zero-point energy: 189.9 kcal/mol
Entropy at 298.15 K (vibrations below 60 cm^-1 counted as 60): 626.7 J/(mol K)
Rotational constants (GHz): 0.376, 0.225, 0.179

C[C@@H](C[C@H](F)c1cc(C(F)F)ncn1)c1ccc(/C=N\O)cc1, C16H16F3N3O:

39
C[C@@H](C[C@H](F)c1cc(C(F)F)ncn1)c1ccc(/C=N\O)cc1
C -1.49 -1.41 0.02
H 0.96 -0.37 2.03
H 1.55 1.75 -2.39
C -2.29 0.75 -0.47
N -2.75 0.89 0.77
H 1.99 -0.66 -2.12
H -1.49 -3.51 -0.09
C -1.66 -0.40 -0.92
H 0.48 2.02 1.75
N -0.01 4.35 -0.02
H 3.79 -2.01 0.72
N -1.96 -1.30 1.26
C 1.50 -0.69 -0.03
O -0.56 3.88 1.17
C 0.82 1.44 0.91
H -1.05 4.65 1.48
H 3.04 -3.56 1.14
H 1.98 -2.56 -0.88
H 1.07 3.84 -1.58
H -2.96 -0.07 2.57
H 2.66 -2.10 2.07
C 0.68 3.46 -0.64
C 1.67 -0.07 -1.26
F -3.80 2.00 -1.75
H -1.28 -0.50 -1.93
C 0.46 -2.94 0.57
C -2.58 -0.16 1.57
C 0.96 2.06 -0.35
C 1.09 0.09 1.05
H 0.21 -2.67 1.60
C 1.72 -2.18 0.11
C -0.78 -2.71 -0.28
C 2.87 -2.48 1.07
H 0.69 -4.00 0.57
F -0.45 -2.76 -1.62
C -2.50 1.95 -1.36
H -2.25 2.87 -0.84
C 1.42 1.28 -1.42
F -1.75 1.85 -2.48

Harmonic vibrations (cm^-1): 28, 35, 42, 47, 63, 73, 91, 126, 133, 141, 152, 166, 213, 234, 239, 249, 254, 302, 312, 331, 352, 400, 412, 414, 430, 452, 490, 511, 527, 567, 573, 589, 605, 644, 653, 683, 746, 758, 773, 808, 819, 842, 854, 864, 881, 914, 920, 929, 942, 975, 977, 992, 993, 996, 1010, 1037, 1049, 1094, 1109, 1120, 1124, 1134, 1148, 1184, 1206, 1221, 1221, 1236, 1245, 1261, 1307, 1321, 1325, 1339, 1343, 1358, 1375, 1383, 1388, 1390, 1396, 1402, 1415, 1437, 1456, 1485, 1503, 1505, 1506, 1548, 1601, 1611, 1643, 1657, 1690, 3034, 3046, 3057, 3068, 3097, 3111, 3120, 3124, 3166, 3171, 3172, 3187, 3192, 3247, 3252, 3836
Zero-point energy: 190.4 kcal/mol
Entropy at 298.15 K (vibrations below 60 cm^-1 counted as 60): 622.7 J/(mol K)
Rotational constants (GHz): 0.376, 0.238, 0.193

C[C@@](CC(N)=O)([C@@H](N)O)[C@@]12C[C@@H](Br)NCN[C@@]13CC[C@H]3CN2, C14H26BrN5O2:

48
C[C@@](CC(N)=O)([C@@H](N)O)[C@@]12C[C@@H](Br)NCN[C@@]13CC[C@H]3CN2
H -1.82 -2.07 -2.60
N -2.42 2.24 0.22
N 2.47 -2.55 0.57
H 0.44 -1.42 -1.84
H -1.49 3.57 -1.14
H 2.39 -3.55 0.42
N 3.07 -0.72 -1.72
H 3.15 -0.75 -2.72
H -2.98 0.19 -1.09
H -3.04 -1.70 0.42
H -1.49 -2.29 -0.17
C -0.19 -0.59 -2.13
O 2.14 1.34 -1.79
H -3.32 2.67 0.36
C -0.73 0.31 -0.96
H 2.27 1.30 0.69
H -0.40 -2.20 1.79
H 0.43 -0.57 3.05
H 2.06 -1.15 2.81
O 0.38 -2.75 1.59
C -0.27 1.58 1.22
H 0.40 2.21 0.64
H 0.12 2.09 -1.51
H -2.03 -0.09 1.64
H 2.91 -2.45 1.48
H -2.05 -0.45 -3.29
C 2.48 0.35 -1.15
H -2.16 2.02 2.23
H 0.70 -2.20 -0.35
Br -1.11 4.24 1.88
C 1.35 -0.39 2.49
C -1.64 -1.01 -2.45
C 1.11 -0.49 0.96
C 2.31 0.27 0.35
H 3.22 -0.17 0.77
C -2.05 -1.38 0.08
C -1.61 2.30 1.34
H 1.76 0.57 2.76
C -0.29 0.18 0.59
N -0.79 1.66 -1.48
C -2.09 -0.43 -1.10
H 3.19 -1.56 -1.16
C 1.12 -2.01 0.63
H 0.13 1.55 2.23
H -2.71 2.46 -1.78
N -1.36 -0.68 1.18
H 0.32 -0.01 -2.89
C -1.86 2.54 -1.09

Harmonic vibrations (cm^-1): 36, 71, 87, 93, 110, 123, 147, 150, 158, 184, 188, 202, 218, 243, 270, 291, 312, 320, 330, 334, 354, 360, 371, 382, 392, 402, 436, 462, 472, 481, 511, 530, 555, 564, 591, 598, 615, 658, 668, 682, 715, 728, 753, 764, 790, 798, 816, 825, 854, 863, 900, 904, 914, 938, 947, 964, 980, 988, 1004, 1023, 1033, 1047, 1058, 1070, 1081, 1090, 1099, 1105, 1121, 1139, 1149, 1158, 1173, 1180, 1189, 1196, 1219, 1226, 1244, 1254, 1269, 1281, 1284, 1294, 1300, 1313, 1321, 1336, 1348, 1370, 1376, 1380, 1387, 1398, 1415, 1420, 1461, 1468, 1474, 1484, 1488, 1492, 1499, 1505, 1512, 1518, 1522, 1526, 1533, 1632, 1668, 1742, 3002, 3037, 3042, 3053, 3064, 3070, 3098, 3101, 3111, 3118, 3119, 3121, 3127, 3128, 3132, 3140, 3163, 3202, 3485, 3491, 3535, 3544, 3560, 3563, 3573, 3693
Zero-point energy: 263.8 kcal/mol
Entropy at 298.15 K (vibrations below 60 cm^-1 counted as 60): 611.7 J/(mol K)
Rotational constants (GHz): 0.354, 0.172, 0.164

C[C@@H](CC(N)=O)c1nc(CCN)no1, C8H14N4O2:

28
C[C@@H](CC(N)=O)c1nc(CCN)no1
C 0.71 1.15 0.17
N 1.80 0.69 -1.68
H -0.73 -3.31 -1.34
C -0.05 1.99 1.14
H 0.31 -3.20 -0.10
H -1.06 -0.92 0.40
H 1.54 -3.51 -2.19
H -1.19 1.70 2.94
H -1.65 2.55 -0.21
C -0.92 3.03 0.44
C -0.86 1.09 2.10
H 3.00 -1.58 -2.01
H 0.71 -2.07 -2.77
O -3.21 1.03 1.69
C 1.10 -2.56 -1.88
H -0.31 3.70 -0.17
H 0.69 2.51 1.75
H -0.23 0.29 2.47
N -0.01 -2.72 -0.93
N -1.96 -0.52 0.63
H 2.62 -2.17 -0.40
C 2.20 -1.69 -1.28
H -1.47 3.61 1.17
H -2.78 -0.87 0.17
C -2.12 0.53 1.46
O 1.13 1.70 -0.97
C 1.70 -0.34 -0.89
N 1.03 -0.10 0.29

Harmonic vibrations (cm^-1): 18, 47, 58, 82, 111, 128, 152, 178, 212, 253, 264, 283, 323, 347, 413, 452, 462, 488, 503, 548, 605, 673, 692, 741, 770, 783, 853, 866, 902, 915, 930, 942, 960, 1018, 1022, 1052, 1065, 1082, 1107, 1126, 1144, 1149, 1234, 1264, 1281, 1309, 1322, 1343, 1354, 1374, 1416, 1423, 1428, 1438, 1481, 1482, 1500, 1510, 1523, 1572, 1616, 1623, 1659, 1750, 3007, 3030, 3054, 3059, 3079, 3087, 3123, 3133, 3140, 3144, 3494, 3543, 3581, 3701
Zero-point energy: 147.0 kcal/mol
Entropy at 298.15 K (vibrations below 60 cm^-1 counted as 60): 499.7 J/(mol K)
Rotational constants (GHz): 1.052, 0.504, 0.378